Relaxed molecules, calculated positions (Å). Atoms in the order of the SMILES, hydrogens last

**CS[C@](N)(O)CC(=O)O**

18
CS[C@](N)(O)CC(=O)O
C -1.697 -0.403 -1.489
S -0.322 -1.435 -0.940
C 0.887 -0.162 -0.407
N 1.249 0.643 -1.534
O 2.002 -0.867 0.079
C 0.302 0.751 0.672
C -0.121 -0.024 1.889
O 0.548 -0.868 2.436
O -1.334 0.331 2.332
H -1.326 0.395 -2.127
H -2.356 -1.048 -2.065
H -2.254 0.007 -0.649
H 1.993 1.278 -1.265
H 1.612 0.037 -2.260
H 1.780 -1.197 0.962
H -0.535 1.318 0.275
H 1.080 1.453 0.981
H -1.511 -0.211 3.113

**C=C[C@H](S/C=C/P(C)C)[S@](C)=O**

27
C=C[C@H](S/C=C/P(C)C)[S@](C)=O
C 1.356 1.428 3.786
C 1.595 0.222 3.273
C 1.234 -0.230 1.898
S 0.213 0.933 0.980
C 0.473 0.337 -0.647
C -0.386 0.557 -1.649
P 0.010 0.018 -3.334
C -1.562 -0.848 -3.732
C -0.313 1.591 -4.230
S 0.430 -1.894 1.947
C -0.931 -1.483 3.042
O 1.349 -2.763 2.724
H 0.876 2.211 3.215
H 1.657 1.660 4.797
H 2.086 -0.543 3.865
H 2.140 -0.436 1.322
H 1.412 -0.177 -0.821
H -1.328 1.064 -1.449
H -2.435 -0.238 -3.494
H -1.615 -1.782 -3.174
H -1.579 -1.086 -4.795
H -0.285 1.400 -5.302
H 0.467 2.313 -3.993
H -1.284 2.016 -3.972
H -0.531 -1.162 4.000
H -1.545 -0.708 2.587
H -1.503 -2.399 3.157